Enthalpies of homolysis (calculated, isolated molecules, 298.15 K, from a machine-learned potential, ±1.9 kJ/mol)

C=CCC#CCO:

bond: radicals formed | enthalpy of homolysis (kJ/mol)
C-C: [C]#CCC=C + [CH2]O | 499.7
C-H: [CH]=CCC#CCO + hydrogen atom, [H] | 468.8
C-C: allyl radical, [CH2]C=C + [C]#CCO | 460.5
C-H: C=[C]CC#CCO + hydrogen atom, [H] | 456.8
O-H: C=CCC#CC[O] + hydrogen atom, [H] | 443.7
C-C: vinyl radical, [CH]=C + [CH2]C#CCO | 373.0
C-H: C=CCC#C[CH]O + hydrogen atom, [H] | 349.9
C-O: [CH2]C#CCC=C + hydroxyl radical, [OH] | 337.8
C-H: C=C[CH]C#CCO + hydrogen atom, [H] | 329.2

C=CCC#CCS(C)=O:

C-C: [C]#CCC=C + [CH2]S(C)=O | 521.7
C-H: [CH]=CCC#CCS(C)=O + hydrogen atom, [H] | 465.4
C-C: allyl radical, [CH2]C=C + [C]#CCS(C)=O | 464.7
C-H: C=[C]CC#CCS(C)=O + hydrogen atom, [H] | 455.8
C-H: [CH2]S(=O)CC#CCC=C + hydrogen atom, [H] | 424.9
C-H: C=CCC#C[CH]S(C)=O + hydrogen atom, [H] | 376.1
C-C: vinyl radical, [CH]=C + [CH2]C#CCS(C)=O | 372.7
C-H: C=C[CH]C#CCS(C)=O + hydrogen atom, [H] | 329.0
C-S: C=CCC#CC[S]=O + methyl radical, [CH3] | 232.2
C-S: [CH2]C#CCC=C + C[S]=O | 179.8